# Computed proton affinities (isolated molecules, 298.15 K, ±0.6 kcal/mol)

## C=C(O)Cc1ccc(C(F)(F)F)cc1

ion formed: atom | proton affinity (kcal/mol)
C=C([OH2+])Cc1ccc(C(F)(F)F)cc1: O | 180.8

## C#Cc1cncc(C(=O)OC)c1

C#Cc1c[nH+]cc(C(=O)OC)c1: N | 219.1
C#Cc1cncc(C(=[OH+])OC)c1: O | 195.8
C#Cc1cncc(C(=O)[OH+]C)c1: O | 174.0